Conformers (computed, isolated molecules, atoms numbered as in the SMILES, hydrogens last, ±0.004 eV)

COC(=O)CN(C=O)CCC(=O)O

conformer: shape, ΔE (eV)
- 1: C1-O2-C3-O4 0°; O2-C3-C5-N6 -169°; C3-C5-N6-C7 79°; C5-N6-C7-O8 2°; C5-N6-C9-C10 78°, 0.000
- 2: C1-O2-C3-O4 -2°; O2-C3-C5-N6 -159°; C3-C5-N6-C7 70°; C5-N6-C7-O8 0°; C5-N6-C9-C10 78°; hydrogen bond O13-H···O4 1.78 Å, 0.037
- 3: C1-O2-C3-O4 0°; O2-C3-C5-N6 3°; C3-C5-N6-C7 -97°; C5-N6-C7-O8 174°; C5-N6-C9-C10 114°, 0.058
- 4: C1-O2-C3-O4 -2°; O2-C3-C5-N6 3°; C3-C5-N6-C7 -82°; C5-N6-C7-O8 -1°; C5-N6-C9-C10 -70°, 0.073
- 5: C1-O2-C3-O4 -2°; O2-C3-C5-N6 -164°; C3-C5-N6-C7 72°; C5-N6-C7-O8 2°; C5-N6-C9-C10 70°, 0.091

COC(=O)CN(C=O)CCCO

- 1: C1-O2-C3-O4 -1°; O2-C3-C5-N6 170°; C3-C5-N6-C7 105°; C5-N6-C7-O8 179°; C5-N6-C9-C10 -87°; hydrogen bond O12-H···O8 1.95 Å, 0.000
- 2: C1-O2-C3-O4 -1°; O2-C3-C5-N6 -147°; C3-C5-N6-C7 63°; C5-N6-C7-O8 -2°; C5-N6-C9-C10 90°; hydrogen bond O12-H···O4 1.96 Å, 0.104
- 3: C1-O2-C3-O4 -1°; O2-C3-C5-N6 174°; C3-C5-N6-C7 103°; C5-N6-C7-O8 -3°; C5-N6-C9-C10 143°; hydrogen bond O12-H···O4 1.96 Å, 0.145
- 4: C1-O2-C3-O4 -1°; O2-C3-C5-N6 -177°; C3-C5-N6-C7 89°; C5-N6-C7-O8 6°; C5-N6-C9-C10 -73°, 0.174
- 5: C1-O2-C3-O4 2°; O2-C3-C5-N6 -5°; C3-C5-N6-C7 83°; C5-N6-C7-O8 -1°; C5-N6-C9-C10 77°, 0.175